Computed isomers (gas phase, 298.15 K, ±1.1 kJ/mol):

**C11H14N2O3S**

| isomer | ΔH relative to the lowest isomer listed (kJ/mol) |
| --- | --- |
| CC(=O)Nc1cnsc1O[C@@H]1C[C@@H]2CCO[C@@H]21 | 0.0 |
| CC(=O)Nc1cnsc1O[C@@H]1C[C@H]2CCO[C@H]21 | 9.4 |

**C10H14N2O3S2**

| isomer | ΔH relative to the lowest isomer listed (kJ/mol) |
| --- | --- |
| CO/C=C/c1nnc(OCS[C@@H]2CCCO2)s1 | 0.3 |
| CO/C=C\c1nnc(OCS[C@@H]2CCCO2)s1 | 0.0 |

**C10H19NS**

| isomer | ΔH relative to the lowest isomer listed (kJ/mol) |
| --- | --- |
| C1CNCC[C@@H]2CSCC[C@@H]2C1 | 0.0 |
| C1CNCC[C@@H]2CSCC[C@H]2C1 | 1.6 |